Computed positions (Å), relaxed molecules. Atoms in the order of the SMILES, hydrogens last

C=CCNC(=S)NCC(C)=O:

Positions:
C1 -0.473 1.978 -2.032
C2 0.407 1.076 -2.463
C3 1.739 0.841 -1.809
N4 1.963 -0.549 -1.454
C5 1.409 -1.183 -0.392
S6 1.939 -2.693 0.088
N7 0.428 -0.514 0.241
C8 -0.283 -1.064 1.358
C9 -1.373 -0.105 1.780
C10 -2.216 -0.532 2.946
O11 -1.553 0.939 1.189
H12 -0.272 2.590 -1.162
H13 -1.419 2.124 -2.530
H14 0.182 0.455 -3.321
H15 1.836 1.479 -0.926
H16 2.538 1.116 -2.497
H17 2.740 -1.042 -1.854
H18 0.012 0.314 -0.163
H19 0.387 -1.249 2.200
H20 -0.729 -2.033 1.114
H21 -1.585 -0.803 3.791
H22 -2.791 -1.417 2.674
H23 -2.891 0.271 3.224

Bonds of each atom but hydrogen, with their lengths:
C1: C2 1.332, H12 1.083, H13 1.079
C2: C1 1.332, C3 1.502, H14 1.083
C3: C2 1.502, N4 1.452, H15 1.094, H16 1.090
N4: C3 1.452, C5 1.355, H17 1.003
C5: N4 1.355, S6 1.671, N7 1.346
S6: C5 1.671
N7: C5 1.346, C8 1.434, H18 1.011
C8: N7 1.434, C9 1.512, H19 1.092, H20 1.094
C9: C8 1.512, C10 1.501, O11 1.213
C10: C9 1.501, H21 1.089, H22 1.090, H23 1.085
O11: C9 1.213

C=CCC1=CCC[C@@H]1CC=C:

Positions:
C1 -1.841 3.658 0.752
C2 -1.199 2.666 1.365
C3 -1.222 1.240 0.911
C4 0.120 0.715 0.494
C5 1.239 1.416 0.294
C6 2.405 0.532 -0.054
C7 1.727 -0.804 -0.401
C8 0.359 -0.767 0.300
C9 -0.744 -1.480 -0.485
C10 -0.465 -2.940 -0.646
C11 -0.310 -3.560 -1.815
H12 -2.434 3.475 -0.134
H13 -1.792 4.673 1.118
H14 -0.603 2.880 2.246
H15 -1.935 1.131 0.090
H16 -1.599 0.605 1.723
H17 1.318 2.488 0.410
H18 3.005 0.920 -0.877
H19 3.076 0.432 0.805
H20 1.557 -0.853 -1.479
H21 2.321 -1.673 -0.126
H22 0.423 -1.240 1.290
H23 -1.698 -1.350 0.035
H24 -0.845 -1.013 -1.469
H25 -0.366 -3.513 0.271
H26 -0.098 -4.618 -1.870
H27 -0.397 -3.020 -2.750

Bonds of each atom but hydrogen, with their lengths:
C1: C2 1.331, H12 1.082, H13 1.080
C2: C1 1.331, C3 1.497, H14 1.085
C3: C2 1.497, C4 1.500, H15 1.093, H16 1.098
C4: C3 1.500, C5 1.336, C8 1.514
C5: C4 1.336, C6 1.504, H17 1.081
C6: C5 1.504, C7 1.538, H18 1.090, H19 1.095
C7: C6 1.538, C8 1.538, H20 1.092, H21 1.088
C8: C4 1.514, C7 1.538, C9 1.530, H22 1.099
C9: C8 1.530, C10 1.495, H23 1.094, H24 1.094
C10: C9 1.495, C11 1.332, H25 1.086
C11: C10 1.332, H26 1.080, H27 1.083